# Electron affinities of radicals (computed, gas phase, 298.15 K, machine-learned potential, ±1.8 kJ/mol)

{"radical": "[CH2]C(=O)C1C=N1", "anion": "[CH2-]C(=O)C1C=N1", "electron_affinity_kj_per_mol": 193}
{"radical": "CC(=O)[C]1C=N1", "anion": "CC(=O)[C-]1C=N1", "electron_affinity_kj_per_mol": 137}
{"radical": "[CH2]C(=O)CC1C=N1", "anion": "[CH2-]C(=O)CC1C=N1", "electron_affinity_kj_per_mol": 202}
{"radical": "CC(=O)[CH]C1C=N1", "anion": "CC(=O)[CH-]C1C=N1", "electron_affinity_kj_per_mol": 187}
{"radical": "[CH2]C(=O)OC1C=N1", "anion": "[CH2-]C(=O)OC1C=N1", "electron_affinity_kj_per_mol": 204}